Electron affinities of radicals (computed, isolated molecules, 298.15 K, from a machine-learned potential, ±0.5 kcal/mol)

radical,anion,electron affinity (kcal/mol)
[NH]CCCCC=O,[NH-]CCCCC=O,22.7
CC(=O)[C](O)C1CC1Br,CC(=O)[C-](O)C1CC1Br,36.4
CO[CH]C(=O)CCl,CO[CH-]C(=O)CCl,42.5
CS(=O)[C]1CC(=O)N1,CS(=O)[C-]1CC(=O)N1,42.9
NCCC[CH]C=O,NCCC[CH-]C=O,45.9
COCC(=O)[CH]Cl,COCC(=O)[CH-]Cl,49.8
[CH2]S(=O)C1CC(=O)N1,[CH2-]S(=O)C1CC(=O)N1,53.5
[CH2]C(=O)C(O)C1CC1Br,[CH2-]C(=O)C(O)C1CC1Br,54.5
CS(=O)C1[CH]C(=O)N1,CS(=O)C1[CH-]C(=O)N1,56.7
CC(=O)C([O])C1CC1Br,CC(=O)C([O-])C1CC1Br,64.8
NNC1([S])CSC1F,NNC1([S-])CSC1F,69.1
NC(C(=O)[N]CC1CC1)[N+](=O)[O-],NC(C(=O)[N-]CC1CC1)[N+](=O)[O-],78.4
CS(=O)C1CC(=O)[N]1,CS(=O)C1CC(=O)[N-]1,79.3
[C]#CCOC(=O)C=Cc1ccc(C#N)cc1,[C-]#CCOC(=O)C=Cc1ccc(C#N)cc1,80.6
NC(Br)C(=O)[N]CCl,NC(Br)C(=O)[N-]CCl,85.9